A distorted molecule: calculated positions (Å) and forces (kcal/mol/Å, ±0.2); atoms in the order of the SMILES, hydrogens last

N#C[C@H](CCl)CCO:

Energy above the relaxed shape: 14.7 kcal/mol

N1: at (1.942, -0.206, 2.132); force (-112.6, -23.1, -89.9)
C2: at (0.987, -0.391, 1.384); force (145.2, 34.2, 120.9)
C3: at (-0.105, -0.577, 0.515); force (-67.9, 33.4, -10.9)
C4: at (-0.328, -2.032, 0.376); force (-1.1, -40.2, -56.9)
Cl5: at (-1.831, -2.449, -0.624); force (16.5, 10.1, 16.0)
C6: at (0.102, 0.185, -0.804); force (-4.5, -34.3, -35.8)
C7: at (0.290, 1.657, -0.641); force (-41.1, -4.3, -1.2)
O8: at (-0.900, 2.121, -0.003); force (-0.4, 50.0, 11.2)
H9: at (-1.057, -0.156, 0.971); force (28.2, -4.5, -4.8)
H10: at (0.479, -2.477, -0.234); force (-6.9, 2.0, 11.6)
H11: at (-0.432, -2.572, 1.289); force (-2.3, -2.7, 15.0)
H12: at (0.973, -0.264, -1.353); force (-14.6, 9.8, 10.8)
H13: at (-0.805, 0.001, -1.447); force (20.2, 3.7, 15.5)
H14: at (1.116, 1.860, -0.041); force (36.7, 10.0, 22.1)
H15: at (0.380, 2.135, -1.595); force (6.9, 4.1, -15.5)
H16: at (-0.821, 3.111, 0.161); force (-2.3, -48.1, -8.2)